Conformers (computed, isolated molecules, atoms numbered as in the SMILES, hydrogens last, machine-learned potential, ±0.004 eV)

**C[Si](C)(C)[C@H]1N[C@H]1[C@@](O)(S)c1nnon1**

conformer: shape | ΔE (eV)
1: C1-Si2-C5-N6 1°; N6-C7-C8-O9 35°; C7-C8-O9-H28 -42°; C7-C8-S10-H29 171°; C7-C8-C11-N12 -45°; hydrogen bond O9-H···N6 2.13 Å | 0.000
2: C1-Si2-C5-N6 81°; N6-C7-C8-O9 17°; C7-C8-O9-H28 -19°; C7-C8-S10-H29 173°; C7-C8-C11-N12 -44°; hydrogen bond O9-H···N6 1.96 Å | 0.014
3: C1-Si2-C5-N6 -40°; N6-C7-C8-O9 17°; C7-C8-O9-H28 -18°; C7-C8-S10-H29 57°; C7-C8-C11-N12 166°; hydrogen bond O9-H···N6 1.94 Å | 0.067
4: C1-Si2-C5-N6 0°; N6-C7-C8-O9 40°; C7-C8-O9-H28 -173°; C7-C8-S10-H29 -52°; C7-C8-C11-N12 -45° | 0.081

**C[Si](C)(C)[C@H]1N[C@@H]1[C@](O)(S)c1nnon1**

1: C1-Si2-C5-N6 -147°; N6-C7-C8-O9 -22°; C7-C8-O9-H28 27°; C7-C8-S10-H29 -172°; C7-C8-C11-N12 177°; hydrogen bond O9-H···N6 1.98 Å | 0.000
2: C1-Si2-C5-N6 -149°; N6-C7-C8-O9 -24°; C7-C8-O9-H28 30°; C7-C8-S10-H29 -174°; C7-C8-C11-N12 42°; hydrogen bond O9-H···N6 2.01 Å | 0.042
3: C1-Si2-C5-N6 -41°; N6-C7-C8-O9 91°; C7-C8-O9-H28 -167°; C7-C8-S10-H29 37°; C7-C8-C11-N12 -170° | 0.055
4: C1-Si2-C5-N6 -155°; N6-C7-C8-O9 91°; C7-C8-O9-H28 -167°; C7-C8-S10-H29 37°; C7-C8-C11-N12 -170° | 0.057
5: C1-Si2-C5-N6 -152°; N6-C7-C8-O9 -25°; C7-C8-O9-H28 27°; C7-C8-S10-H29 -63°; C7-C8-C11-N12 -165°; hydrogen bond O9-H···N6 1.97 Å | 0.093

**C=CCS(=O)(=O)NCC1CC1**

1: C1-C2-C3-S4 114°; C2-C3-S4-O5 53°; C3-S4-N7-C8 -65°; S4-N7-C8-C9 -175°; N7-C8-C9-C10 -150° | 0.000
2: C1-C2-C3-S4 113°; C2-C3-S4-O5 52°; C3-S4-N7-C8 102°; S4-N7-C8-C9 -174°; N7-C8-C9-C10 -152° | 0.022
3: C1-C2-C3-S4 116°; C2-C3-S4-O5 178°; C3-S4-N7-C8 -96°; S4-N7-C8-C9 178°; N7-C8-C9-C10 153° | 0.046
4: C1-C2-C3-S4 -114°; C2-C3-S4-O5 177°; C3-S4-N7-C8 -102°; S4-N7-C8-C9 177°; N7-C8-C9-C10 -79° | 0.052
5: C1-C2-C3-S4 102°; C2-C3-S4-O5 -64°; C3-S4-N7-C8 -105°; S4-N7-C8-C9 178°; N7-C8-C9-C10 151° | 0.058